Enthalpies of homolysis (calculated, isolated molecules, 298.15 K, some bonds left out, ±2 kJ/mol)

CC(C)(C)C(N)C(=O)OC[N+](=O)[O-]:

{"bond": "C-C", "radicals_formed": "[CH3] (methyl radical) + C[C](C)C(N)C(=O)OC[N+](=O)[O-]", "enthalpy_of_homolysis_kj_per_mol": 362.2}
{"bond": "C-C", "radicals_formed": "C[C](C)C (tert-butyl radical) + N[CH]C(=O)OC[N+](=O)[O-]", "enthalpy_of_homolysis_kj_per_mol": 275.7}
{"bond": "C-N", "radicals_formed": "CC(C)(C)[CH]C(=O)OC[N+](=O)[O-] + [NH2] (amino radical)", "enthalpy_of_homolysis_kj_per_mol": 334.8}
{"bond": "C-C", "radicals_formed": "CC(C)(C)[CH]N + O=[C]OC[N+](=O)[O-]", "enthalpy_of_homolysis_kj_per_mol": 377.1}
{"bond": "C-O", "radicals_formed": "CC(C)(C)C(N)[C]=O + [O]C[N+](=O)[O-]", "enthalpy_of_homolysis_kj_per_mol": 410.9}
{"bond": "C-H", "radicals_formed": "[CH2]C(C)(C)C(N)C(=O)OC[N+](=O)[O-] + [H] (hydrogen atom)", "enthalpy_of_homolysis_kj_per_mol": 427.5}
{"bond": "C-H", "radicals_formed": "CC(C)(C)[C](N)C(=O)OC[N+](=O)[O-] + [H] (hydrogen atom)", "enthalpy_of_homolysis_kj_per_mol": 331.5}
{"bond": "N-H", "radicals_formed": "CC(C)(C)C([NH])C(=O)OC[N+](=O)[O-] + [H] (hydrogen atom)", "enthalpy_of_homolysis_kj_per_mol": 423.8}
{"bond": "C-H", "radicals_formed": "CC(C)(C)C(N)C(=O)O[CH][N+](=O)[O-] + [H] (hydrogen atom)", "enthalpy_of_homolysis_kj_per_mol": 416.6}
{"bond": "C-N", "radicals_formed": "[CH2]OC(=O)C(N)C(C)(C)C + O=[N+][O-]", "enthalpy_of_homolysis_kj_per_mol": 246.1}

CC(C)(C)C(N)C(=O)OCc1ccccc1:

{"bond": "C-C", "radicals_formed": "[CH3] (methyl radical) + C[C](C)C(N)C(=O)OCc1ccccc1", "enthalpy_of_homolysis_kj_per_mol": 367.6}
{"bond": "C-C", "radicals_formed": "C[C](C)C (tert-butyl radical) + N[CH]C(=O)OCc1ccccc1", "enthalpy_of_homolysis_kj_per_mol": 285.7}
{"bond": "C-N", "radicals_formed": "CC(C)(C)[CH]C(=O)OCc1ccccc1 + [NH2] (amino radical)", "enthalpy_of_homolysis_kj_per_mol": 341.7}
{"bond": "C-C", "radicals_formed": "CC(C)(C)[CH]N + O=[C]OCc1ccccc1", "enthalpy_of_homolysis_kj_per_mol": 364.5}
{"bond": "C-O", "radicals_formed": "CC(C)(C)C(N)[C]=O + [O]Cc1ccccc1", "enthalpy_of_homolysis_kj_per_mol": 419.0}
{"bond": "C-C", "radicals_formed": "[CH2]OC(=O)C(N)C(C)(C)C + [c]1ccccc1 (phenyl radical)", "enthalpy_of_homolysis_kj_per_mol": 430.2}
{"bond": "C-H", "radicals_formed": "[CH2]C(C)(C)C(N)C(=O)OCc1ccccc1 + [H] (hydrogen atom)", "enthalpy_of_homolysis_kj_per_mol": 427.4}
{"bond": "C-H", "radicals_formed": "CC(C)(C)[C](N)C(=O)OCc1ccccc1 + [H] (hydrogen atom)", "enthalpy_of_homolysis_kj_per_mol": 343.4}
{"bond": "N-H", "radicals_formed": "CC(C)(C)C([NH])C(=O)OCc1ccccc1 + [H] (hydrogen atom)", "enthalpy_of_homolysis_kj_per_mol": 421.9}
{"bond": "C-H", "radicals_formed": "CC(C)(C)C(N)C(=O)O[CH]c1ccccc1 + [H] (hydrogen atom)", "enthalpy_of_homolysis_kj_per_mol": 364.3}
{"bond": "C-H", "radicals_formed": "CC(C)(C)C(N)C(=O)OCc1[c]cccc1 + [H] (hydrogen atom)", "enthalpy_of_homolysis_kj_per_mol": 475.9}
{"bond": "C-H", "radicals_formed": "CC(C)(C)C(N)C(=O)OCc1c[c]ccc1 + [H] (hydrogen atom)", "enthalpy_of_homolysis_kj_per_mol": 471.7}
{"bond": "C-H", "radicals_formed": "CC(C)(C)C(N)C(=O)OCc1cc[c]cc1 + [H] (hydrogen atom)", "enthalpy_of_homolysis_kj_per_mol": 471.8}

CC(C)(C)COC(=O)C(N)Br:

{"bond": "C-C", "radicals_formed": "[CH3] (methyl radical) + C[C](C)COC(=O)C(N)Br", "enthalpy_of_homolysis_kj_per_mol": 372.2}
{"bond": "C-C", "radicals_formed": "C[C](C)C (tert-butyl radical) + [CH2]OC(=O)C(N)Br", "enthalpy_of_homolysis_kj_per_mol": 371.8}
{"bond": "C-O", "radicals_formed": "[CH2]C(C)(C)C + NC(Br)C([O])=O", "enthalpy_of_homolysis_kj_per_mol": 397.1}
{"bond": "C-O", "radicals_formed": "CC(C)(C)C[O] + NC(Br)[C]=O", "enthalpy_of_homolysis_kj_per_mol": 426.1}
{"bond": "C-C", "radicals_formed": "CC(C)(C)CO[C]=O + N[CH]Br", "enthalpy_of_homolysis_kj_per_mol": 372.8}
{"bond": "C-N", "radicals_formed": "CC(C)(C)COC(=O)[CH]Br + [NH2] (amino radical)", "enthalpy_of_homolysis_kj_per_mol": 360.0}
{"bond": "C-Br", "radicals_formed": "CC(C)(C)COC(=O)[CH]N + [Br] (bromine atom)", "enthalpy_of_homolysis_kj_per_mol": 227.5}
{"bond": "C-H", "radicals_formed": "[CH2]C(C)(C)COC(=O)C(N)Br + [H] (hydrogen atom)", "enthalpy_of_homolysis_kj_per_mol": 428.8}
{"bond": "C-H", "radicals_formed": "CC(C)(C)[CH]OC(=O)C(N)Br + [H] (hydrogen atom)", "enthalpy_of_homolysis_kj_per_mol": 415.8}
{"bond": "C-H", "radicals_formed": "CC(C)(C)COC(=O)[C](N)Br + [H] (hydrogen atom)", "enthalpy_of_homolysis_kj_per_mol": 370.1}
{"bond": "N-H", "radicals_formed": "CC(C)(C)COC(=O)C([NH])Br + [H] (hydrogen atom)", "enthalpy_of_homolysis_kj_per_mol": 442.7}

CC(C)(C)COC(=O)C(N)C#N:

{"bond": "C-C", "radicals_formed": "[CH3] (methyl radical) + C[C](C)COC(=O)C(N)C#N", "enthalpy_of_homolysis_kj_per_mol": 366.5}
{"bond": "C-C", "radicals_formed": "C[C](C)C (tert-butyl radical) + [CH2]OC(=O)C(N)C#N", "enthalpy_of_homolysis_kj_per_mol": 372.7}
{"bond": "C-O", "radicals_formed": "CC(C)(C)C[O] + N#CC(N)[C]=O", "enthalpy_of_homolysis_kj_per_mol": 423.1}
{"bond": "C-C", "radicals_formed": "CC(C)(C)CO[C]=O + N#C[CH]N", "enthalpy_of_homolysis_kj_per_mol": 306.4}
{"bond": "C-N", "radicals_formed": "CC(C)(C)COC(=O)[CH]C#N + [NH2] (amino radical)", "enthalpy_of_homolysis_kj_per_mol": 313.2}
{"bond": "C-C", "radicals_formed": "CC(C)(C)COC(=O)[CH]N + [C]#N", "enthalpy_of_homolysis_kj_per_mol": 402.3}
{"bond": "C-H", "radicals_formed": "[CH2]C(C)(C)COC(=O)C(N)C#N + [H] (hydrogen atom)", "enthalpy_of_homolysis_kj_per_mol": 429.3}
{"bond": "C-H", "radicals_formed": "CC(C)(C)[CH]OC(=O)C(N)C#N + [H] (hydrogen atom)", "enthalpy_of_homolysis_kj_per_mol": 416.5}
{"bond": "C-H", "radicals_formed": "CC(C)(C)COC(=O)[C](N)C#N + [H] (hydrogen atom)", "enthalpy_of_homolysis_kj_per_mol": 308.9}
{"bond": "N-H", "radicals_formed": "CC(C)(C)COC(=O)C([NH])C#N + [H] (hydrogen atom)", "enthalpy_of_homolysis_kj_per_mol": 429.8}